# Computed conformers (gas phase, atoms numbered as in the SMILES, hydrogens last, from a machine-learned potential, ±0.1 kcal/mol)

## N[C@](O)(CO)CCCO

conformer	shape	relative energy (kcal/mol)
1	H10-N1-C2-O3 -172°; N1-C2-O3-H12 -74°; N1-C2-C4-O5 61°; C2-C4-O5-H15 -54°; N1-C2-C6-C7 -44°; hydrogen bond O3-H···O5 2.16 Å; hydrogen bond O9-H···O3 1.87 Å	0.00
2	H10-N1-C2-O3 174°; N1-C2-O3-H12 58°; N1-C2-C4-O5 -55°; C2-C4-O5-H15 -179°; N1-C2-C6-C7 -39°; hydrogen bond O3-H···O9 1.85 Å; hydrogen bond O9-H···N1 2.04 Å	1.02
3	H10-N1-C2-O3 -63°; N1-C2-O3-H12 -145°; N1-C2-C4-O5 163°; C2-C4-O5-H15 87°; N1-C2-C6-C7 -172°; hydrogen bond O3-H···O5 2.08 Å; hydrogen bond O5-H···O9 1.86 Å	2.48
4	H10-N1-C2-O3 -156°; N1-C2-O3-H12 30°; N1-C2-C4-O5 52°; C2-C4-O5-H15 58°; N1-C2-C6-C7 -173°	3.64
5	H10-N1-C2-O3 39°; N1-C2-O3-H12 83°; N1-C2-C4-O5 -50°; C2-C4-O5-H15 39°; N1-C2-C6-C7 55°; hydrogen bond O5-H···N1 2.17 Å; hydrogen bond O9-H···O5 1.91 Å	3.77

## N[C@](O)(CO)Cc1ccccc1

conformer	shape	relative energy (kcal/mol)
1	H13-N1-C2-O3 47°; N1-C2-O3-H15 172°; N1-C2-C4-O5 -61°; C2-C4-O5-H18 47°; N1-C2-C6-C7 -178°	0.00
2	H13-N1-C2-O3 49°; N1-C2-O3-H15 -145°; N1-C2-C4-O5 159°; C2-C4-O5-H18 77°; N1-C2-C6-C7 173°; hydrogen bond O3-H···O5 2.05 Å	0.61
3	H13-N1-C2-O3 -164°; N1-C2-O3-H15 33°; N1-C2-C4-O5 56°; C2-C4-O5-H18 56°; N1-C2-C6-C7 62°	0.81
4	H13-N1-C2-O3 -50°; N1-C2-O3-H15 -73°; N1-C2-C4-O5 61°; C2-C4-O5-H18 -52°; N1-C2-C6-C7 -53°; hydrogen bond O3-H···O5 2.23 Å; hydrogen bond O5-H···N1 2.28 Å	1.01
5	H13-N1-C2-O3 71°; N1-C2-O3-H15 -72°; N1-C2-C4-O5 66°; C2-C4-O5-H18 177°; N1-C2-C6-C7 72°; hydrogen bond O3-H···O5 2.21 Å	2.34

## N[C@](O)(COC(F)(F)F)c1ccco1

conformer	shape	relative energy (kcal/mol)
1	H15-N1-C2-O3 -64°; N1-C2-O3-H17 176°; N1-C2-C4-O5 176°; C2-C4-O5-C6 175°; C4-O5-C6-F7 -62°	0.00
2	H15-N1-C2-O3 -53°; N1-C2-O3-H17 161°; N1-C2-C4-O5 58°; C2-C4-O5-C6 177°; C4-O5-C6-F7 59°	0.16
3	H15-N1-C2-O3 64°; N1-C2-O3-H17 161°; N1-C2-C4-O5 59°; C2-C4-O5-C6 -166°; C4-O5-C6-F7 -56°	0.23
4	H15-N1-C2-O3 61°; N1-C2-O3-H17 154°; N1-C2-C4-O5 -63°; C2-C4-O5-C6 -179°; C4-O5-C6-F7 179°	1.00
5	H15-N1-C2-O3 178°; N1-C2-O3-H17 -55°; N1-C2-C4-O5 62°; C2-C4-O5-C6 -177°; C4-O5-C6-F7 -58°	1.23

## N[C@](O)(COc1ccccc1)OC(F)(F)F

conformer	shape	relative energy (kcal/mol)
1	H17-N1-C2-O3 -161°; N1-C2-O3-H19 -165°; N1-C2-C4-O5 172°; C2-C4-O5-C6 -176°; C4-O5-C6-C7 0°	0.00
2	H17-N1-C2-O3 175°; N1-C2-O3-H19 49°; N1-C2-C4-O5 -50°; C2-C4-O5-C6 -179°; C4-O5-C6-C7 177°	0.37
3	H17-N1-C2-O3 -75°; N1-C2-O3-H19 -161°; N1-C2-C4-O5 164°; C2-C4-O5-C6 177°; C4-O5-C6-C7 -175°	1.57
4	H17-N1-C2-O3 160°; N1-C2-O3-H19 -1°; N1-C2-C4-O5 -58°; C2-C4-O5-C6 179°; C4-O5-C6-C7 -1°	1.64
5	H17-N1-C2-O3 166°; N1-C2-O3-H19 -20°; N1-C2-C4-O5 -56°; C2-C4-O5-C6 -178°; C4-O5-C6-C7 177°	1.75

## N[C@](O)(CS)c1ccc(C(F)(F)F)cc1

conformer	shape	relative energy (kcal/mol)
1	H16-N1-C2-O3 58°; N1-C2-O3-H18 -70°; N1-C2-C4-S5 65°; C2-C4-S5-H21 -80°; N1-C2-C6-C7 42°	0.00
2	H16-N1-C2-O3 -66°; N1-C2-O3-H18 -158°; N1-C2-C4-S5 173°; C2-C4-S5-H21 65°; N1-C2-C6-C7 51°	0.17
3	H16-N1-C2-O3 58°; N1-C2-O3-H18 58°; N1-C2-C4-S5 57°; C2-C4-S5-H21 64°; N1-C2-C6-C7 -153°	0.82
4	H16-N1-C2-O3 -52°; N1-C2-O3-H18 -71°; N1-C2-C4-S5 66°; C2-C4-S5-H21 -59°; N1-C2-C6-C7 57°	1.73
5	H16-N1-C2-O3 -77°; N1-C2-O3-H18 -36°; N1-C2-C4-S5 -61°; C2-C4-S5-H21 -68°; N1-C2-C6-C7 -152°	1.79

## N[C@](O)(C[N+](=O)[O-])C1CCC1

conformer	shape	relative energy (kcal/mol)
1	H12-N1-C2-O3 -66°; N1-C2-O3-H14 -67°; N1-C2-C4-N5 55°; C2-C4-N5-O6 32°; N1-C2-C8-C9 -71°; hydrogen bond O3-H···O6 2.06 Å	0.00
2	H12-N1-C2-O3 44°; N1-C2-O3-H14 -158°; N1-C2-C4-N5 -175°; C2-C4-N5-O6 -60°; N1-C2-C8-C9 -62°; hydrogen bond O3-H···O6 2.00 Å	0.40
3	H12-N1-C2-O3 -84°; N1-C2-O3-H14 -25°; N1-C2-C4-N5 -74°; C2-C4-N5-O6 -110°; N1-C2-C8-C9 -169°; hydrogen bond N1-H···O7 2.20 Å	0.89
4	H12-N1-C2-O3 -54°; N1-C2-O3-H14 -68°; N1-C2-C4-N5 50°; C2-C4-N5-O6 60°; N1-C2-C8-C9 -68°; hydrogen bond O3-H···O6 2.03 Å	1.41
5	H12-N1-C2-O3 155°; N1-C2-O3-H14 -25°; N1-C2-C4-N5 -74°; C2-C4-N5-O6 -109°; N1-C2-C8-C9 -167°; hydrogen bond N1-H···O7 2.19 Å	1.95